## Bond dissociation enthalpies (calculated, isolated molecules, 298.15 K, ±2 kJ/mol)

### CN(CCO)C(=O)CC(C)(C)C

{"bond": "C-N", "radicals_formed": "[CH3] + CC(C)(C)CC(=O)[N]CCO", "bond_dissociation_enthalpy_kj_per_mol": 368.4}
{"bond": "C-N", "radicals_formed": "C[N]C(=O)CC(C)(C)C + [CH2]CO", "bond_dissociation_enthalpy_kj_per_mol": 383.9}
{"bond": "C-C", "radicals_formed": "[CH2]N(C)C(=O)CC(C)(C)C + [CH2]O", "bond_dissociation_enthalpy_kj_per_mol": 337.5}
{"bond": "C-O", "radicals_formed": "[CH2]CN(C)C(=O)CC(C)(C)C + [OH]", "bond_dissociation_enthalpy_kj_per_mol": 408.0}
{"bond": "C-N", "radicals_formed": "C[N]CCO + CC(C)(C)C[C]=O", "bond_dissociation_enthalpy_kj_per_mol": 374.2}
{"bond": "C-C", "radicals_formed": "CN([C]=O)CCO + [CH2]C(C)(C)C", "bond_dissociation_enthalpy_kj_per_mol": 363.2}
{"bond": "C-C", "radicals_formed": "[CH2]C(=O)N(C)CCO + C[C](C)C", "bond_dissociation_enthalpy_kj_per_mol": 347.9}
{"bond": "C-C", "radicals_formed": "C[C](C)CC(=O)N(C)CCO + [CH3]", "bond_dissociation_enthalpy_kj_per_mol": 359.5}
{"bond": "C-H", "radicals_formed": "[CH2]N(CCO)C(=O)CC(C)(C)C + [H]", "bond_dissociation_enthalpy_kj_per_mol": 386.5}
{"bond": "C-H", "radicals_formed": "CN([CH]CO)C(=O)CC(C)(C)C + [H]", "bond_dissociation_enthalpy_kj_per_mol": 414.1}
{"bond": "C-H", "radicals_formed": "CN(C[CH]O)C(=O)CC(C)(C)C + [H]", "bond_dissociation_enthalpy_kj_per_mol": 387.9}
{"bond": "O-H", "radicals_formed": "CN(CC[O])C(=O)CC(C)(C)C + [H]", "bond_dissociation_enthalpy_kj_per_mol": 445.2}
{"bond": "C-H", "radicals_formed": "CN(CCO)C(=O)[CH]C(C)(C)C + [H]", "bond_dissociation_enthalpy_kj_per_mol": 397.7}
{"bond": "C-H", "radicals_formed": "[CH2]C(C)(C)CC(=O)N(C)CCO + [H]", "bond_dissociation_enthalpy_kj_per_mol": 429.7}

### N#CCOCC=O

{"bond": "C-C", "radicals_formed": "[C]#N + [CH2]OCC=O", "bond_dissociation_enthalpy_kj_per_mol": 475.8}
{"bond": "C-O", "radicals_formed": "[CH2]C#N + [O]CC=O", "bond_dissociation_enthalpy_kj_per_mol": 314.1}
{"bond": "C-O", "radicals_formed": "N#CC[O] + [CH2]C=O", "bond_dissociation_enthalpy_kj_per_mol": 330.0}
{"bond": "C-C", "radicals_formed": "[CH2]OCC#N + [CH]=O", "bond_dissociation_enthalpy_kj_per_mol": 333.2}
{"bond": "C-H", "radicals_formed": "N#C[CH]OCC=O + [H]", "bond_dissociation_enthalpy_kj_per_mol": 368.7}
{"bond": "C-H", "radicals_formed": "N#CCO[CH]C=O + [H]", "bond_dissociation_enthalpy_kj_per_mol": 355.7}
{"bond": "C-H", "radicals_formed": "N#CCOC[C]=O + [H]", "bond_dissociation_enthalpy_kj_per_mol": 373.3}

### C1CCC2OCNC2C1

{"bond": "C-H", "radicals_formed": "[CH]1CCC2OCNC2C1 + [H]", "bond_dissociation_enthalpy_kj_per_mol": 415.1}
{"bond": "C-H", "radicals_formed": "[CH]1CCC2NCOC2C1 + [H]", "bond_dissociation_enthalpy_kj_per_mol": 413.1}
{"bond": "C-H", "radicals_formed": "[CH]1CCCC2NCOC12 + [H]", "bond_dissociation_enthalpy_kj_per_mol": 415.4}
{"bond": "C-H", "radicals_formed": "C1CCC2NCO[C]2C1 + [H]", "bond_dissociation_enthalpy_kj_per_mol": 391.2}
{"bond": "C-H", "radicals_formed": "[CH]1NC2CCCCC2O1 + [H]", "bond_dissociation_enthalpy_kj_per_mol": 392.3}
{"bond": "N-H", "radicals_formed": "C1CCC2OC[N]C2C1 + [H]", "bond_dissociation_enthalpy_kj_per_mol": 386.8}
{"bond": "C-H", "radicals_formed": "C1CCC2OCN[C]2C1 + [H]", "bond_dissociation_enthalpy_kj_per_mol": 394.6}
{"bond": "C-H", "radicals_formed": "[CH]1CCCC2OCNC12 + [H]", "bond_dissociation_enthalpy_kj_per_mol": 411.4}

### CC(=O)Oc1nc(CN)co1

{"bond": "C-C", "radicals_formed": "[CH3] + NCc1coc(O[C]=O)n1", "bond_dissociation_enthalpy_kj_per_mol": 398.6}
{"bond": "C-O", "radicals_formed": "C[C]=O + NCc1coc([O])n1", "bond_dissociation_enthalpy_kj_per_mol": 258.6}
{"bond": "C-O", "radicals_formed": "CC([O])=O + NCc1co[c]n1", "bond_dissociation_enthalpy_kj_per_mol": 442.8}
{"bond": "C-C", "radicals_formed": "CC(=O)Oc1n[c]co1 + [CH2]N", "bond_dissociation_enthalpy_kj_per_mol": 436.9}
{"bond": "C-N", "radicals_formed": "[CH2]c1coc(OC(C)=O)n1 + [NH2]", "bond_dissociation_enthalpy_kj_per_mol": 312.7}
{"bond": "C-H", "radicals_formed": "[CH2]C(=O)Oc1nc(CN)co1 + [H]", "bond_dissociation_enthalpy_kj_per_mol": 413.0}
{"bond": "C-H", "radicals_formed": "CC(=O)Oc1nc([CH]N)co1 + [H]", "bond_dissociation_enthalpy_kj_per_mol": 346.7}
{"bond": "N-H", "radicals_formed": "CC(=O)Oc1nc(C[NH])co1 + [H]", "bond_dissociation_enthalpy_kj_per_mol": 422.5}
{"bond": "C-H", "radicals_formed": "CC(=O)Oc1nc(CN)[c]o1 + [H]", "bond_dissociation_enthalpy_kj_per_mol": 509.2}